Acidities of CS(=O)(=O)c1ncsn1, computed (gas phase, 298.15 K, machine-learned potential, ±0.02 eV):

{"ion_formed": "[CH2-]S(=O)(=O)c1ncsn1", "atom": "C", "deprotonation_enthalpy_ev": 15.565}